Isomers of C5H11BrN2O3S (calculated, gas phase, 298.15 K, ±0.01 eV)

isomer: enthalpy above the lowest of these (eV)
CO[C@@H]1[C@@H](N)[C@H](Br)[C@H]1S(N)(=O)=O: 0.000
CO[C@@H]1[C@@H](N)[C@@H](Br)[C@@H]1S(N)(=O)=O: 0.036
CO[C@@H]1[C@@H](N)[C@H](Br)[C@@H]1S(N)(=O)=O: 0.177
CO[C@@H]1[C@@H](N)[C@@H](Br)[C@H]1S(N)(=O)=O: 0.149